Calculated enthalpies of homolysis (gas phase, 298.15 K, ±2 kJ/mol)

**CS(=O)(=O)CC(N)CCO**

| bond | radicals formed | enthalpy of homolysis (kJ/mol) |
| --- | --- | --- |
| O-H | CS(=O)(=O)CC(N)CC[O] + hydrogen atom, [H] | 450.7 |
| C-H | [CH2]S(=O)(=O)CC(N)CCO + hydrogen atom, [H] | 438.3 |
| N-H | CS(=O)(=O)CC([NH])CCO + hydrogen atom, [H] | 424.9 |
| C-H | CS(=O)(=O)[CH]C(N)CCO + hydrogen atom, [H] | 421.9 |
| C-H | CS(=O)(=O)CC(N)[CH]CO + hydrogen atom, [H] | 420.5 |
| C-O | [CH2]CC(N)CS(C)(=O)=O + hydroxyl radical, [OH] | 399.7 |
| C-H | CS(=O)(=O)CC(N)C[CH]O + hydrogen atom, [H] | 389.8 |
| C-C | [CH2]C(N)CS(C)(=O)=O + [CH2]O | 375.6 |
| C-H | CS(=O)(=O)C[C](N)CCO + hydrogen atom, [H] | 373.8 |
| C-C | [CH2]S(C)(=O)=O + N[CH]CCO | 367.4 |
| C-N | CS(=O)(=O)C[CH]CCO + amino radical, [NH2] | 347.9 |
| C-C | CS(=O)(=O)C[CH]N + [CH2]CO | 340.3 |
| C-S | C[S](=O)=O + [CH2]C(N)CCO | 303.9 |
| C-S | methyl radical, [CH3] + NC(CCO)C[S](=O)=O | 299.4 |

**CS(=O)(=O)CC(N)CCl**

| bond | radicals formed | enthalpy of homolysis (kJ/mol) |
| --- | --- | --- |
| C-H | [CH2]S(=O)(=O)CC(N)CCl + hydrogen atom, [H] | 438.9 |
| N-H | CS(=O)(=O)CC([NH])CCl + hydrogen atom, [H] | 431.6 |
| C-H | CS(=O)(=O)[CH]C(N)CCl + hydrogen atom, [H] | 420.1 |
| C-H | CS(=O)(=O)CC(N)[CH]Cl + hydrogen atom, [H] | 410.6 |
| C-Cl | [CH2]C(N)CS(C)(=O)=O + chlorine atom, [Cl] | 359.9 |
| C-N | CS(=O)(=O)C[CH]CCl + amino radical, [NH2] | 356.4 |
| C-H | CS(=O)(=O)C[C](N)CCl + hydrogen atom, [H] | 355.3 |
| C-C | [CH2]S(C)(=O)=O + N[CH]CCl | 349.2 |
| C-C | CS(=O)(=O)C[CH]N + [CH2]Cl | 327.4 |
| C-S | C[S](=O)=O + [CH2]C(N)CCl | 301.5 |
| C-S | methyl radical, [CH3] + NC(CCl)C[S](=O)=O | 301.0 |